## Conformers (calculated, gas phase, atoms numbered as in the SMILES, hydrogens last, machine-learned potential, ±0.1 kcal/mol)

### CO[C@@]1(CO)OC[C@H]2[C@@H]3NCN[C@@H]3N[C@H]2C[C@H](C)[C@H]1C(C)C

conformer: shape | energy above the lowest (kcal/mol)
1: C1-O2-C3-C4 -52°; O2-C3-C4-O5 83°; C3-C4-O5-H28 20°; C17-C19-C20-C21 40°; hydrogen bond O5-H···O6 1.97 Å | 0.00
2: C1-O2-C3-C4 -48°; O2-C3-C4-O5 74°; C3-C4-O5-H28 45°; C17-C19-C20-C21 56°; hydrogen bond O5-H···O6 2.07 Å | 3.28
3: C1-O2-C3-C4 -152°; O2-C3-C4-O5 -30°; C3-C4-O5-H28 39°; C17-C19-C20-C21 38°; hydrogen bond O5-H···O2 2.02 Å | 3.39
4: C1-O2-C3-C4 -53°; O2-C3-C4-O5 173°; C3-C4-O5-H28 -52°; C17-C19-C20-C21 -87° | 3.64
5: C1-O2-C3-C4 -51°; O2-C3-C4-O5 77°; C3-C4-O5-H28 42°; C17-C19-C20-C21 -31°; hydrogen bond O5-H···O6 2.10 Å | 5.27

### CN(C)CC(=N)OCCCl

1: C1-N2-C4-C5 -77°; N2-C4-C5-N6 -18°; C4-C5-O7-C8 178°; C5-O7-C8-C9 77°; O7-C8-C9-Cl10 61° | 0.00
2: C1-N2-C4-C5 -77°; N2-C4-C5-N6 -18°; C4-C5-O7-C8 174°; C5-O7-C8-C9 81°; O7-C8-C9-Cl10 174° | 0.12
3: C1-N2-C4-C5 77°; N2-C4-C5-N6 18°; C4-C5-O7-C8 -180°; C5-O7-C8-C9 80°; O7-C8-C9-Cl10 175° | 0.17
4: C1-N2-C4-C5 77°; N2-C4-C5-N6 19°; C4-C5-O7-C8 -176°; C5-O7-C8-C9 -180°; O7-C8-C9-Cl10 -68° | 0.46
5: C1-N2-C4-C5 64°; N2-C4-C5-N6 91°; C4-C5-O7-C8 175°; C5-O7-C8-C9 -177°; O7-C8-C9-Cl10 67° | 2.99

### CC/C=N\C(C)=O

1: C1-C2-C3-N4 105°; C3-N4-C5-C6 113° | 0.00
2: C1-C2-C3-N4 -122°; C3-N4-C5-C6 107° | 0.41
3: C1-C2-C3-N4 -129°; C3-N4-C5-C6 108° | 0.42

16
CC/C=N\C(C)=O conformer 1, 0.00 kcal/mol
C -0.59 -2.25 0.48
C 0.47 -1.14 0.51
C 0.66 -0.57 -0.86
N 0.23 0.55 -1.29
C -0.53 1.39 -0.46
C 0.17 2.67 -0.09
O -1.67 1.13 -0.16
H -0.67 -2.73 1.46
H -0.33 -3.02 -0.25
H -1.56 -1.83 0.21
H 0.17 -0.36 1.21
H 1.42 -1.55 0.85
H 1.19 -1.20 -1.57
H 0.41 3.22 -0.99
H -0.47 3.26 0.56
H 1.11 2.44 0.41

16
CC/C=N\C(C)=O conformer 2, 0.41 kcal/mol
C 0.88 -0.69 -1.96
C 0.28 -1.18 -0.65
C -1.07 -0.58 -0.42
N -1.46 0.12 0.57
C -0.61 0.36 1.66
C -0.10 1.77 1.73
O -0.40 -0.48 2.51
H 1.05 0.39 -1.93
H 0.22 -0.89 -2.80
H 1.83 -1.18 -2.16
H 0.94 -0.97 0.19
H 0.16 -2.27 -0.69
H -1.80 -0.74 -1.21
H -0.93 2.47 1.68
H 0.47 1.91 2.64
H 0.54 1.96 0.86

16
CC/C=N\C(C)=O conformer 3, 0.42 kcal/mol
C -1.05 -0.37 2.04
C -0.05 0.48 1.26
C -0.68 1.06 0.03
N -0.24 1.01 -1.16
C 1.00 0.41 -1.46
C 0.88 -0.90 -2.18
O 2.05 0.96 -1.22
H -0.60 -0.77 2.94
H -1.40 -1.21 1.43
H -1.92 0.22 2.32
H 0.29 1.30 1.88
H 0.84 -0.10 0.99
H -1.63 1.57 0.18
H 1.87 -1.29 -2.40
H 0.33 -1.61 -1.56
H 0.31 -0.76 -3.10

### NC(=O)c1ccnc(S)c1

1: H11-N1-C2-O3 -8°; N1-C2-C4-C5 -161°; N7-C8-S9-H15 0° | 0.00
2: H11-N1-C2-O3 -9°; N1-C2-C4-C5 20°; N7-C8-S9-H15 0° | 0.05
3: H11-N1-C2-O3 -162°; N1-C2-C4-C5 19°; N7-C8-S9-H15 -180° | 0.72

16
NC(=O)c1ccnc(S)c1 conformer 1, 0.00 kcal/mol
N -2.01 -1.80 -0.65
C -0.83 -1.87 0.03
O -0.45 -2.89 0.56
C -0.04 -0.60 0.12
C 1.32 -0.69 0.42
C 2.05 0.48 0.50
N 1.53 1.70 0.31
C 0.24 1.77 0.04
S -0.47 3.37 -0.20
C -0.60 0.66 -0.08
H -2.48 -2.67 -0.81
H -2.17 -1.05 -1.30
H 1.77 -1.66 0.59
H 3.11 0.45 0.73
H 0.68 4.01 0.01
H -1.65 0.79 -0.27

16
NC(=O)c1ccnc(S)c1 conformer 2, 0.05 kcal/mol
N 1.21 -1.85 -1.84
C 0.20 -1.77 -0.92
O -0.51 -2.72 -0.65
C 0.00 -0.43 -0.28
C 0.47 0.76 -0.83
C 0.21 1.94 -0.15
N -0.44 2.00 1.02
C -0.88 0.85 1.53
S -1.75 0.91 3.06
C -0.69 -0.39 0.91
H 1.43 -2.77 -2.18
H 1.94 -1.16 -1.84
H 0.98 0.80 -1.78
H 0.55 2.89 -0.55
H -1.65 2.23 3.17
H -1.08 -1.30 1.34

16
NC(=O)c1ccnc(S)c1 conformer 3, 0.72 kcal/mol
N -0.44 1.05 2.55
C -0.01 1.36 1.30
O 0.40 2.47 1.00
C -0.11 0.27 0.28
C -0.93 -0.85 0.42
C -0.93 -1.80 -0.60
N -0.19 -1.70 -1.70
C 0.58 -0.62 -1.83
S 1.51 -0.59 -3.32
C 0.66 0.39 -0.87
H -0.53 0.09 2.83
H -0.28 1.74 3.26
H -1.58 -0.98 1.28
H -1.56 -2.67 -0.53
H 2.13 0.57 -3.08
H 1.28 1.26 -1.00

### C1CC1CSCC1CC1

1: C2-C3-C4-S5 -94°; C3-C4-S5-C6 65°; C4-S5-C6-C7 67°; S5-C6-C7-C8 149° | 0.00
2: C2-C3-C4-S5 162°; C3-C4-S5-C6 -68°; C4-S5-C6-C7 -173°; S5-C6-C7-C8 -83° | 0.08
3: C2-C3-C4-S5 163°; C3-C4-S5-C6 -65°; C4-S5-C6-C7 -178°; S5-C6-C7-C8 151° | 0.30
4: C2-C3-C4-S5 151°; C3-C4-S5-C6 176°; C4-S5-C6-C7 -176°; S5-C6-C7-C8 -81° | 0.63
5: C2-C3-C4-S5 152°; C3-C4-S5-C6 175°; C4-S5-C6-C7 175°; S5-C6-C7-C8 152° | 0.64

### C#CC/C=C/C(=O)CCO

1: C2-C3-C4-C5 0°; C4-C5-C6-O7 2°; C5-C6-C8-C9 176°; C6-C8-C9-O10 63°; C8-C9-O10-H20 -65°; hydrogen bond O10-H···O7 2.15 Å | 0.00
2: C2-C3-C4-C5 -2°; C4-C5-C6-O7 178°; C5-C6-C8-C9 -177°; C6-C8-C9-O10 -64°; C8-C9-O10-H20 67°; hydrogen bond O10-H···O7 2.15 Å | 0.30
3: C2-C3-C4-C5 -125°; C4-C5-C6-O7 3°; C5-C6-C8-C9 -177°; C6-C8-C9-O10 -63°; C8-C9-O10-H20 66°; hydrogen bond O10-H···O7 2.16 Å | 1.28